# Calculated geometry of CC(C)(C)c1ncncc1/N=C\c1cccc(S(C)(=O)=O)c1, C16H19N3O2S (isolated molecules, Å, at the energy minimum)

41
CC(C)(C)c1ncncc1/N=C\c1cccc(S(C)(=O)=O)c1
C 0.3722 3.9001 0.1607
C -0.1183 2.7592 -0.7392
C 1.0767 2.0290 -1.3665
C -0.9631 3.3521 -1.8637
C -0.9409 1.7755 0.0813
N -2.2003 1.5506 -0.3074
C -2.9368 0.6818 0.3789
N -2.5623 -0.0034 1.4568
C -1.3121 0.2167 1.8556
C -0.4364 1.0751 1.1941
N 0.8515 1.2735 1.7250
C 1.6766 0.3053 1.8365
C 1.5592 -1.0857 1.3468
C 2.2103 -2.0970 2.0585
C 2.1219 -3.4254 1.6585
C 1.3885 -3.7635 0.5269
C 0.7710 -2.7492 -0.1974
S -0.1676 -3.1377 -1.6453
C -1.8290 -3.1607 -1.0457
O 0.1818 -4.4661 -2.0525
O -0.0460 -2.0343 -2.5519
C 0.8541 -1.4206 0.1901
H 0.9578 4.5995 -0.4370
H 0.9915 3.5360 0.9766
H -0.4746 4.4426 0.5825
H 1.6323 2.7253 -1.9954
H 0.7424 1.2029 -1.9964
H 1.7613 1.6433 -0.6133
H -1.8350 3.8722 -1.4725
H -1.3151 2.5818 -2.5466
H -0.3514 4.0626 -2.4206
H -3.9474 0.5225 0.0270
H -0.9737 -0.3086 2.7415
H 2.5995 0.5297 2.3681
H 2.7853 -1.8377 2.9382
H 2.6280 -4.1943 2.2238
H 1.3102 -4.7857 0.1857
H -2.0683 -2.1906 -0.6166
H -1.9295 -3.9523 -0.3086
H -2.4543 -3.3614 -1.9132
H 0.3899 -0.6630 -0.4234

Rotational constants (GHz): 0.399, 0.203, 0.177